## Bond dissociation enthalpies (computed, gas phase, 298.15 K, from a machine-learned potential, ±0.5 kcal/mol)

### C#CCC(=C)C=CC1CO1

{"bond": "C-C", "radicals_formed": "[C]#C + [CH2]C(=C)C=CC1CO1", "bond_dissociation_enthalpy_kcal_per_mol": 112.8}
{"bond": "C-C", "radicals_formed": "C#C[CH2] + C=[C]C=CC1CO1", "bond_dissociation_enthalpy_kcal_per_mol": 79.4}
{"bond": "C-C", "radicals_formed": "C#CC[C]=C + [CH]=CC1CO1", "bond_dissociation_enthalpy_kcal_per_mol": 115.9}
{"bond": "C-C", "radicals_formed": "[CH]=CC(=C)CC#C + [CH]1CO1", "bond_dissociation_enthalpy_kcal_per_mol": 107.6}
{"bond": "C-H", "radicals_formed": "[C]#CCC(=C)C=CC1CO1 + [H]", "bond_dissociation_enthalpy_kcal_per_mol": 133.4}
{"bond": "C-H", "radicals_formed": "C#C[CH]C(=C)C=CC1CO1 + [H]", "bond_dissociation_enthalpy_kcal_per_mol": 81.7}
{"bond": "C-H", "radicals_formed": "[CH]=C(C=CC1CO1)CC#C + [H]", "bond_dissociation_enthalpy_kcal_per_mol": 112.8}
{"bond": "C-H", "radicals_formed": "C#CCC(=C)[C]=CC1CO1 + [H]", "bond_dissociation_enthalpy_kcal_per_mol": 104.0}
{"bond": "C-H", "radicals_formed": "C#CCC(=C)C=[C]C1CO1 + [H]", "bond_dissociation_enthalpy_kcal_per_mol": 109.3}
{"bond": "C-H", "radicals_formed": "C#CCC(=C)C=C[C]1CO1 + [H]", "bond_dissociation_enthalpy_kcal_per_mol": 88.6}
{"bond": "C-H", "radicals_formed": "C#CCC(=C)C=CC1[CH]O1 + [H]", "bond_dissociation_enthalpy_kcal_per_mol": 103.8}

### C[N+](C)([O-])CCCc1ccccc1

{"bond": "C-C", "radicals_formed": "[CH2][N+](C)(C)[O-] + [CH2]Cc1ccccc1", "bond_dissociation_enthalpy_kcal_per_mol": 91.4}
{"bond": "C-C", "radicals_formed": "[CH2]C[N+](C)(C)[O-] + [CH2]c1ccccc1", "bond_dissociation_enthalpy_kcal_per_mol": 77.7}
{"bond": "C-C", "radicals_formed": "[CH2]CC[N+](C)(C)[O-] + [c]1ccccc1", "bond_dissociation_enthalpy_kcal_per_mol": 103.1}
{"bond": "C-H", "radicals_formed": "[CH2][N+](C)([O-])CCCc1ccccc1 + [H]", "bond_dissociation_enthalpy_kcal_per_mol": 101.9}
{"bond": "C-H", "radicals_formed": "C[N+](C)([O-])[CH]CCc1ccccc1 + [H]", "bond_dissociation_enthalpy_kcal_per_mol": 99.0}
{"bond": "C-H", "radicals_formed": "C[N+](C)([O-])C[CH]Cc1ccccc1 + [H]", "bond_dissociation_enthalpy_kcal_per_mol": 97.2}
{"bond": "C-H", "radicals_formed": "C[N+](C)([O-])CC[CH]c1ccccc1 + [H]", "bond_dissociation_enthalpy_kcal_per_mol": 86.9}
{"bond": "C-H", "radicals_formed": "C[N+](C)([O-])CCCc1[c]cccc1 + [H]", "bond_dissociation_enthalpy_kcal_per_mol": 112.0}
{"bond": "C-H", "radicals_formed": "C[N+](C)([O-])CCCc1c[c]ccc1 + [H]", "bond_dissociation_enthalpy_kcal_per_mol": 112.1}
{"bond": "C-H", "radicals_formed": "C[N+](C)([O-])CCCc1cc[c]cc1 + [H]", "bond_dissociation_enthalpy_kcal_per_mol": 112.5}

### CC(CC(C)(C)C)CC(C)(C)C

{"bond": "C-C", "radicals_formed": "[CH3] + CC(C)(C)C[CH]CC(C)(C)C", "bond_dissociation_enthalpy_kcal_per_mol": 82.4}
{"bond": "C-C", "radicals_formed": "C[CH]CC(C)(C)C + [CH2]C(C)(C)C", "bond_dissociation_enthalpy_kcal_per_mol": 82.6}
{"bond": "C-C", "radicals_formed": "[CH2]C(C)CC(C)(C)C + C[C](C)C", "bond_dissociation_enthalpy_kcal_per_mol": 83.1}
{"bond": "C-C", "radicals_formed": "C[C](C)CC(C)CC(C)(C)C + [CH3]", "bond_dissociation_enthalpy_kcal_per_mol": 84.0}
{"bond": "C-H", "radicals_formed": "[CH2]C(CC(C)(C)C)CC(C)(C)C + [H]", "bond_dissociation_enthalpy_kcal_per_mol": 100.2}
{"bond": "C-H", "radicals_formed": "C[C](CC(C)(C)C)CC(C)(C)C + [H]", "bond_dissociation_enthalpy_kcal_per_mol": 92.3}
{"bond": "C-H", "radicals_formed": "CC([CH]C(C)(C)C)CC(C)(C)C + [H]", "bond_dissociation_enthalpy_kcal_per_mol": 96.6}
{"bond": "C-H", "radicals_formed": "[CH2]C(C)(C)CC(C)CC(C)(C)C + [H]", "bond_dissociation_enthalpy_kcal_per_mol": 101.7}

### C[Si](C)(C)OC=CCC#N

{"bond": "C-Si", "radicals_formed": "[CH3] + C[Si](C)OC=CCC#N", "bond_dissociation_enthalpy_kcal_per_mol": 94.3}
{"bond": "O-Si", "radicals_formed": "C[Si](C)C + N#CCC=C[O]", "bond_dissociation_enthalpy_kcal_per_mol": 99.9}
{"bond": "C-O", "radicals_formed": "C[Si](C)(C)[O] + [CH]=CCC#N", "bond_dissociation_enthalpy_kcal_per_mol": 112.5}
{"bond": "C-C", "radicals_formed": "[CH]=CO[Si](C)(C)C + [CH2]C#N", "bond_dissociation_enthalpy_kcal_per_mol": 95.8}
{"bond": "C-C", "radicals_formed": "[CH2]C=CO[Si](C)(C)C + [C]#N", "bond_dissociation_enthalpy_kcal_per_mol": 104.9}
{"bond": "C-H", "radicals_formed": "[CH2][Si](C)(C)OC=CCC#N + [H]", "bond_dissociation_enthalpy_kcal_per_mol": 101.2}
{"bond": "C-H", "radicals_formed": "C[Si](C)(C)O[C]=CCC#N + [H]", "bond_dissociation_enthalpy_kcal_per_mol": 106.4}
{"bond": "C-H", "radicals_formed": "C[Si](C)(C)OC=[C]CC#N + [H]", "bond_dissociation_enthalpy_kcal_per_mol": 113.2}
{"bond": "C-H", "radicals_formed": "C[Si](C)(C)OC=C[CH]C#N + [H]", "bond_dissociation_enthalpy_kcal_per_mol": 79.0}

### Cc1ccc(C(C)Br)cc1

{"bond": "C-C", "radicals_formed": "[CH3] + CC(Br)c1cc[c]cc1", "bond_dissociation_enthalpy_kcal_per_mol": 103.6}
{"bond": "C-C", "radicals_formed": "Cc1cc[c]cc1 + C[CH]Br", "bond_dissociation_enthalpy_kcal_per_mol": 101.6}
{"bond": "C-C", "radicals_formed": "Cc1ccc([CH]Br)cc1 + [CH3]", "bond_dissociation_enthalpy_kcal_per_mol": 78.3}
{"bond": "C-Br", "radicals_formed": "C[CH]c1ccc(C)cc1 + [Br]", "bond_dissociation_enthalpy_kcal_per_mol": 58.8}
{"bond": "C-H", "radicals_formed": "[CH2]c1ccc(C(C)Br)cc1 + [H]", "bond_dissociation_enthalpy_kcal_per_mol": 89.3}
{"bond": "C-H", "radicals_formed": "Cc1[c]cc(C(C)Br)cc1 + [H]", "bond_dissociation_enthalpy_kcal_per_mol": 112.7}
{"bond": "C-H", "radicals_formed": "Cc1c[c]c(C(C)Br)cc1 + [H]", "bond_dissociation_enthalpy_kcal_per_mol": 112.4}
{"bond": "C-H", "radicals_formed": "C[C](Br)c1ccc(C)cc1 + [H]", "bond_dissociation_enthalpy_kcal_per_mol": 87.7}
{"bond": "C-H", "radicals_formed": "[CH2]C(Br)c1ccc(C)cc1 + [H]", "bond_dissociation_enthalpy_kcal_per_mol": 99.5}

### Cc1ccc(C=CC=C=O)cc1

{"bond": "C-C", "radicals_formed": "[CH3] + O=C=CC=Cc1cc[c]cc1", "bond_dissociation_enthalpy_kcal_per_mol": 103.5}
{"bond": "C-C", "radicals_formed": "Cc1cc[c]cc1 + [CH]=CC=C=O", "bond_dissociation_enthalpy_kcal_per_mol": 118.2}
{"bond": "C-C", "radicals_formed": "[CH]=Cc1ccc(C)cc1 + [CH]=C=O", "bond_dissociation_enthalpy_kcal_per_mol": 107.5}
{"bond": "C-H", "radicals_formed": "[CH2]c1ccc(C=CC=C=O)cc1 + [H]", "bond_dissociation_enthalpy_kcal_per_mol": 87.4}
{"bond": "C-H", "radicals_formed": "Cc1[c]cc(C=CC=C=O)cc1 + [H]", "bond_dissociation_enthalpy_kcal_per_mol": 112.4}
{"bond": "C-H", "radicals_formed": "Cc1c[c]c(C=CC=C=O)cc1 + [H]", "bond_dissociation_enthalpy_kcal_per_mol": 111.6}
{"bond": "C-H", "radicals_formed": "Cc1ccc([C]=CC=C=O)cc1 + [H]", "bond_dissociation_enthalpy_kcal_per_mol": 105.6}
{"bond": "C-H", "radicals_formed": "Cc1ccc(C=[C]C=C=O)cc1 + [H]", "bond_dissociation_enthalpy_kcal_per_mol": 105.6}
{"bond": "C-H", "radicals_formed": "Cc1ccc(C=C[C]=C=O)cc1 + [H]", "bond_dissociation_enthalpy_kcal_per_mol": 92.2}